**Geometry, calculated (gas phase, Å, at the energy minimum)**

39
C15H16BN3O4
N -1.4842 -2.1440 2.5506
O 1.7636 0.2901 -4.3363
H 2.6585 1.7114 -1.6651
C 1.9862 -0.2985 1.0736
C 0.7490 0.0236 -2.0363
C 0.0895 1.9353 -0.6372
H -1.2608 4.4408 -2.4658
H -2.0598 0.4277 0.1188
C 2.0588 -1.1222 2.1902
O -1.7530 -4.4514 1.3100
H -0.2479 -0.0395 -2.4841
H 1.0537 -1.0074 -1.8453
H -1.1608 -5.3498 3.0439
H 2.4663 0.6951 -4.8493
C -0.3490 2.6412 -1.7648
H 2.8610 0.2141 0.6992
C -0.9248 3.8931 -1.5940
C 0.9223 -1.7586 2.6664
H -2.1385 -2.3669 1.8069
C -2.3173 -1.5602 -0.4906
C -0.3880 -0.7795 0.8699
C -0.1052 2.5554 0.6072
H -3.2416 -1.3568 -1.0120
N 0.7101 0.7030 -0.7368
C -0.2949 -1.5920 2.0088
C -1.3858 -4.4614 2.4493
H -0.8483 4.2846 1.6115
H -1.9453 -2.5767 -0.5035
C -1.6655 -0.5825 0.1430
H 3.0010 -1.2595 2.7010
H 0.2033 2.0710 1.5223
C 0.7691 -0.1256 0.4274
C -0.6976 3.8052 0.6523
H 0.9685 -2.3784 3.5483
B 1.8110 0.6542 -3.0286
H -0.2582 2.2381 -2.7624
O 2.7764 1.5076 -2.5971
N -1.1115 4.4941 -0.4179
O -1.2106 -3.3746 3.2263
SMILES: C=Cc1c(NOC=O)cccc1N(CB(O)O)c1ccncc1

41
C14H19NO6S
O -0.6812 2.5704 -3.5405
O -2.7985 -1.7564 3.2219
H -2.5396 0.5146 0.0964
H -3.4638 -2.3430 0.7322
H 2.0457 1.0118 1.0621
O 0.0367 0.6424 0.1339
C 1.2133 -2.1364 -2.1818
N 2.1684 0.2996 1.7743
C 0.6972 -0.8105 3.3998
H 0.6405 0.3847 -3.0980
C -0.5460 -1.3303 3.7209
H -0.8325 -0.5837 -1.2831
H 1.5146 -0.8761 4.1015
S 1.8123 1.9969 -1.8953
C 1.1024 3.3391 -0.9212
H 0.2010 -2.4922 -2.3736
H 2.1959 -0.6855 -0.9171
C -0.1706 -0.0748 1.2915
O 2.8293 0.9459 2.8674
C 0.8981 -0.1749 2.1784
C -0.8744 1.7180 -2.5184
C -1.6012 -1.2465 2.8193
C -2.5276 -0.4359 0.6162
C 0.1306 -0.1000 -1.0908
H 0.3989 3.9144 -1.5190
C 1.2177 -1.1621 -1.0148
H 1.8234 -3.0057 -1.9290
C 0.3724 0.9293 -2.1903
C -1.4293 -0.6218 1.5761
H -0.7209 -1.8022 4.6764
H -3.4695 -1.4920 2.5835
H 3.6705 0.4863 2.9059
H 1.9385 3.9804 -0.6509
H 0.6224 2.9604 -0.0246
C -3.4666 -1.3436 0.3159
H -1.5354 2.9913 -3.7016
O 1.6554 -1.5679 -3.4110
H 2.5953 -1.3909 -3.3367
H 1.0565 -1.7397 -0.1018
O -1.9407 1.5948 -1.9731
H -4.2394 -1.1083 -0.4011
SMILES: C=Cc1c(O)ccc(NO)c1O[C@H](CCO)[C@H](SC)C(=O)O

41
C14H19NO6S
S -1.8872 -3.2499 -0.8148
H -0.0238 -0.4684 2.3079
C -2.4401 -1.5255 1.1780
C 0.2031 1.2992 0.4609
C -0.5653 -3.9413 0.2031
H -0.2106 3.6664 -1.9904
H 2.4000 -0.9384 -1.1969
H -4.0181 -1.4294 2.1615
H -0.7687 -3.7811 1.2587
C 2.3799 2.9386 0.9353
H 0.1592 -1.3003 0.2556
O 1.5733 -0.2087 3.4295
H -0.9279 -0.6190 -2.4829
O -3.7699 -1.3677 1.2300
C 0.3256 2.4823 -0.2825
C -1.8921 2.5511 -1.4936
H 2.1359 -0.9860 3.4295
C 0.9126 -1.6960 -2.2067
H 0.3915 0.3393 -1.8462
H 0.4050 -3.5262 -0.0606
H -0.5690 -5.0083 -0.0082
C -0.0934 -0.6373 -1.7784
H 1.2683 -1.4636 -3.2139
C -0.5972 -0.7986 -0.3478
H -2.3870 1.8450 -0.8477
O -1.7608 -1.6847 2.1635
H 2.3707 4.8907 -0.4794
O -0.8869 0.4869 0.2510
C -1.9255 -1.5294 -0.2395
C 2.2252 1.7720 1.6727
O 1.5660 4.4452 -0.7513
H 2.9317 1.5132 2.4448
H 3.2272 3.5859 1.1237
H -2.6635 -1.0450 -0.8790
C -0.6174 2.9222 -1.3190
C 1.4444 3.2915 -0.0231
H 0.4543 -2.6810 -2.2371
H -2.4629 2.9883 -2.3006
N 0.9591 -0.2700 2.1456
C 1.1326 0.9444 1.4487
O 2.0020 -1.8062 -1.3006
SMILES: C=Cc1c(O)ccc(NO)c1O[C@H](CCO)[C@@H](SC)C(=O)O

25
C9H9N3O3S
C 0.4014 -1.1341 0.5861
O -3.0922 0.2648 2.9370
O -3.7819 0.7456 0.5941
C 0.5950 2.9518 -1.2221
H 3.4978 -2.0153 -0.3904
H -1.3881 1.3766 -0.2181
H 0.0454 2.9822 -0.2911
C 1.5532 -1.9163 0.4916
O 3.5201 0.2400 -1.7415
C 1.3007 1.8813 -1.6046
N -0.9297 0.5747 0.1792
C 1.3657 0.6094 -0.8846
C 0.3311 0.0962 -0.0896
H 1.8960 1.9388 -2.5062
C 2.4880 -0.2118 -0.9704
H -3.9797 -1.9013 0.5569
H 1.6280 -2.8597 1.0112
N -0.7887 -1.3930 1.2497
C 2.5855 -1.4404 -0.2920
H 0.5971 3.8518 -1.8180
N -3.8893 -1.5482 1.4988
H -3.4697 -2.2138 2.1338
C -1.5317 -0.3608 0.9700
S -3.1699 -0.0982 1.5670
H 4.2158 -0.4202 -1.7466
SMILES: C=Cc1c(O)ccc2nc(S(N)(=O)=O)[nH]c12

44
C16H24NO2P
N 2.7938 -1.7104 -1.5215
C -1.7842 -2.0410 2.1733
C -3.0159 -1.2320 1.7878
P -2.8139 -1.0335 -1.0306
C 2.6239 0.6089 -2.1073
H -1.1229 -1.5682 -2.6376
H 2.7420 4.4136 -0.4609
C 2.3973 0.9794 -0.7808
H -3.5989 0.4350 0.5994
C -2.7335 -0.2339 0.6582
H 1.3626 2.5665 0.2950
C -0.3060 -0.1858 1.4312
H -2.0257 -2.7280 2.9848
C -1.0778 -1.3023 -1.5806
H 0.2314 -1.6803 2.8870
C 2.0292 0.2357 1.6118
O 2.6510 1.4893 -3.1398
H -0.6146 -2.1364 -1.0561
H -0.9546 -0.5021 3.4435
C 2.9473 3.4067 -0.7930
H 2.5415 -2.1653 0.4723
H 2.9737 -1.0132 -3.4584
H 2.4278 2.3628 -2.8005
H -4.1387 0.8549 -1.8095
H -1.4650 -2.6559 1.3255
H -0.4469 -0.4169 -1.4801
C -1.5079 0.6274 0.9836
C 2.5628 -1.3586 -0.2513
C 2.8089 -0.7388 -2.4244
H -1.7564 1.3153 1.7982
O 0.7161 0.7489 1.7763
C 2.3487 -0.0541 0.1687
H -2.4114 1.2682 -1.8329
H -3.8338 -1.8924 1.4969
H 2.6927 1.0025 2.0096
H -3.3488 -0.6739 2.6691
H 2.1717 -0.6738 2.2030
H -3.0992 0.2218 -3.0845
C 2.1830 2.3853 -0.3885
C -0.6490 -1.1089 2.5867
H 0.0451 -0.7976 0.5984
C -3.1399 0.4783 -2.0263
H 3.8145 3.2591 -1.4243
H -1.2198 1.2438 0.1287
SMILES: C=Cc1c(O)cncc1CO[C@H]1CCC[C@H](P(C)C)C1

44
C16H24NO2P
H 1.8342 -3.4618 -3.1764
H 0.3489 1.0215 1.4745
H -0.2349 -5.5606 -2.1085
H -1.3891 2.7048 -2.8508
H 1.2191 6.0905 1.7867
H 2.3813 3.1241 2.0674
C -0.3928 -3.0079 0.7400
C -0.7300 2.3408 -2.0618
H 1.7451 4.0028 3.4703
H -0.0296 -1.1726 1.7536
C -0.6562 -5.1338 -0.3095
C 0.1463 2.7995 0.2578
H -1.1420 -2.9433 2.7453
N -1.4175 -4.8206 1.9423
C -0.2991 1.3966 0.6810
H 0.0910 -2.3163 -1.9356
H -1.7574 3.4300 -0.5137
O -0.7888 -0.8532 -0.1542
C -1.2569 -5.5821 0.8680
H -1.6142 -6.6028 0.9154
C -0.2899 0.4318 -0.4990
H 1.8193 -4.8571 -1.9658
H 0.2773 2.2969 -2.4866
H -1.3172 1.4385 1.0808
C 0.4408 -3.2875 -1.6073
H 0.2903 5.9415 0.3011
C -0.1955 -3.8196 -0.3876
C 0.0426 -1.5740 0.7393
C -0.9926 -3.5546 1.8639
P 0.0901 3.9532 1.7060
C -1.1607 0.9452 -1.6281
H 1.2198 2.3527 3.1701
C 1.4076 -3.9100 -2.2911
H -2.1944 0.9652 -1.2734
O -0.5734 -6.0220 -1.3340
C -0.7341 3.3101 -0.8836
H 1.0882 -1.4907 0.4158
H 1.1860 2.7513 -0.0941
H 1.8592 5.1193 0.4473
C 1.4967 3.2878 2.6866
C 0.9511 5.4072 0.9811
H 0.7458 0.3215 -0.8578
H -1.1184 0.2438 -2.4624
H -0.3963 4.2937 -1.2131
SMILES: C=Cc1c(O)cncc1CO[C@H]1CCC[C@@H](P(C)C)C1